Bird cut from silver, Ag40, computed

Root-mean-square spreads of the atoms along three axes (Å): as cut 4.1 × 3.7 × 1.6, relaxed 2.7 × 2.4 × 2.1

Energy released: 15.1 eV, error not measured

---

Octopus cut from silicon carbide, C7H18Si6, heated, 1.5 ps at each temperature

temperature (K)  bonds left from before heating  pieces  outcome
300              100%                            1       holds its shape
700              100%                            1       holds its shape
1100             100%                            1       holds its shape
1600             100%                            1       holds its shape
2200             100%                            1       holds its shape